Calculated positions (Å) and forces (kcal/mol/Å, ±0.2), a distorted molecule. Atoms in the order of the SMILES, hydrogens last

## OC[C@H](Br)[C@H]1CO1

Energy above the relaxed shape: 17.0 kcal/mol

Positions:
O1 1.637 0.660 1.461
C2 1.510 -0.376 0.618
C3 0.427 -0.047 -0.469
Br4 0.988 1.502 -1.514
C5 -0.933 0.153 0.124
C6 -2.025 -0.112 -0.659
O7 -1.635 -1.093 0.498
H8 2.000 1.479 1.047
H9 2.427 -0.617 0.138
H10 1.150 -1.231 1.208
H11 0.425 -0.906 -1.132
H12 -0.969 1.023 0.785
H13 -2.001 -0.669 -1.628
H14 -3.027 0.290 -0.396

Forces:
O1 18.9 69.1 46.7
C2 -41.8 -8.6 -36.7
C3 25.3 -35.8 18.6
Br4 -4.0 -3.0 4.2
C5 56.7 16.0 32.8
C6 -101.5 -67.9 -24.9
O7 15.0 56.3 -31.8
H8 -10.9 -31.0 4.1
H9 19.4 -10.5 -13.4
H10 1.2 4.0 -7.4
H11 -5.7 2.7 -9.0
H12 -3.1 -12.5 7.6
H13 7.6 20.5 19.5
H14 22.8 1.0 -10.3